## Conformers, calculated (gas phase, atoms numbered as in the SMILES, hydrogens last, from a machine-learned potential, ±0.1 kcal/mol)

### CC(C)/C=C/OC[N+](=O)[O-]

conformer  shape                                                                   energy above the lowest (kcal/mol)
1          C1-C2-C4-C5 119°; C4-C5-O6-C7 -5°; C5-O6-C7-N8 75°; O6-C7-N8-O9 17°     0.00
2          C1-C2-C4-C5 -2°; C4-C5-O6-C7 -5°; C5-O6-C7-N8 75°; O6-C7-N8-O9 18°      0.52
3          C1-C2-C4-C5 121°; C4-C5-O6-C7 177°; C5-O6-C7-N8 78°; O6-C7-N8-O9 173°   1.20
4          C1-C2-C4-C5 125°; C4-C5-O6-C7 -172°; C5-O6-C7-N8 78°; O6-C7-N8-O9 173°  1.55
5          C1-C2-C4-C5 119°; C4-C5-O6-C7 0°; C5-O6-C7-N8 180°; O6-C7-N8-O9 -91°    4.21

### CC(C)/C=C\OC[N+](=O)[O-]

conformer  shape                                                                   energy above the lowest (kcal/mol)
1          C1-C2-C4-C5 -123°; C4-C5-O6-C7 -144°; C5-O6-C7-N8 80°; O6-C7-N8-O9 3°   0.00
2          C1-C2-C4-C5 114°; C4-C5-O6-C7 -155°; C5-O6-C7-N8 80°; O6-C7-N8-O9 179°  0.08
3          C1-C2-C4-C5 -63°; C4-C5-O6-C7 164°; C5-O6-C7-N8 -81°; O6-C7-N8-O9 4°    1.86
4          C1-C2-C4-C5 -13°; C4-C5-O6-C7 -147°; C5-O6-C7-N8 80°; O6-C7-N8-O9 5°    2.20
5          C1-C2-C4-C5 -14°; C4-C5-O6-C7 158°; C5-O6-C7-N8 -80°; O6-C7-N8-O9 180°  2.27

### CC(C)/C=C/OCc1ccc(F)cc1

conformer  shape                                                                    energy above the lowest (kcal/mol)
1          C1-C2-C4-C5 -115°; C4-C5-O6-C7 -2°; C5-O6-C7-C8 74°; O6-C7-C8-C9 -147°   0.00
2          C1-C2-C4-C5 -119°; C4-C5-O6-C7 0°; C5-O6-C7-C8 180°; O6-C7-C8-C9 -85°    0.15
3          C1-C2-C4-C5 2°; C4-C5-O6-C7 -1°; C5-O6-C7-C8 73°; O6-C7-C8-C9 34°        0.69
4          C1-C2-C4-C5 -116°; C4-C5-O6-C7 173°; C5-O6-C7-C8 -67°; O6-C7-C8-C9 140°  1.51
5          C1-C2-C4-C5 2°; C4-C5-O6-C7 156°; C5-O6-C7-C8 -70°; O6-C7-C8-C9 -50°     2.00

### CC(C)/C=C\OCc1ccccc1

conformer  shape                                                                    energy above the lowest (kcal/mol)
1          C1-C2-C4-C5 120°; C4-C5-O6-C7 -170°; C5-O6-C7-C8 70°; O6-C7-C8-C9 25°    0.00
2          C1-C2-C4-C5 -113°; C4-C5-O6-C7 134°; C5-O6-C7-C8 -69°; O6-C7-C8-C9 -66°  0.16
3          C1-C2-C4-C5 127°; C4-C5-O6-C7 168°; C5-O6-C7-C8 67°; O6-C7-C8-C9 41°     0.29
4          C1-C2-C4-C5 119°; C4-C5-O6-C7 -179°; C5-O6-C7-C8 -178°; O6-C7-C8-C9 26°  0.86

### CC(C)CO/C=C\Br

conformer  shape                                                  energy above the lowest (kcal/mol)
1          C1-C2-C4-O5 -180°; C2-C4-O5-C6 75°; C4-O5-C6-C7 -159°  0.00
2          C1-C2-C4-O5 61°; C2-C4-O5-C6 -180°; C4-O5-C6-C7 177°   0.07
3          C1-C2-C4-O5 -177°; C2-C4-O5-C6 176°; C4-O5-C6-C7 169°  0.10
4          C1-C2-C4-O5 63°; C2-C4-O5-C6 -175°; C4-O5-C6-C7 -169°  0.31

### CC(C)CO/C=C\F

conformer  shape                                                  energy above the lowest (kcal/mol)
1          C1-C2-C4-O5 62°; C2-C4-O5-C6 -180°; C4-O5-C6-C7 0°     0.00
2          C1-C2-C4-O5 179°; C2-C4-O5-C6 -75°; C4-O5-C6-C7 157°   0.17
3          C1-C2-C4-O5 60°; C2-C4-O5-C6 180°; C4-O5-C6-C7 166°    0.24
4          C1-C2-C4-O5 -177°; C2-C4-O5-C6 76°; C4-O5-C6-C7 7°     0.25
5          C1-C2-C4-O5 62°; C2-C4-O5-C6 -177°; C4-O5-C6-C7 -167°  0.25